A relaxed molecule, computed positions (Å). Atoms in the order of the SMILES, hydrogens last

CC/C=C(/O)CC(C)C

Bonds of each atom but hydrogen, with their lengths:
C1: C2 1.53, H10 1.09, H11 1.10, H12 1.08
C2: C1 1.53, C3 1.49, H13 1.09, H14 1.09
C3: C2 1.49, C4 1.34, H15 1.08
C4: C3 1.34, O5 1.37, C6 1.49
O5: C4 1.37, H16 0.96
C6: C4 1.49, C7 1.54, H17 1.08, H18 1.09
C7: C6 1.54, C8 1.53, C9 1.52, H19 1.10
C8: C7 1.53, H20 1.08, H21 1.09, H22 1.09
C9: C7 1.52, H23 1.09, H24 1.09, H25 1.09

Double bond: C3=C4

Angles: C1–C2–C3 112°, C2–C3–C4 126°, C3–C4–O5 122°, C3–C4–C6 128°, O5–C4–C6 110°, C4–C6–C7 113°, C6–C7–C8 111°, C6–C7–C9 110°, C8–C7–C9 111°

atom,x (Å),y (Å),z (Å)
C1,-0.56,0.26,-3.42
C2,-0.90,-0.26,-2.02
C3,0.20,-1.08,-1.44
C4,0.94,-0.77,-0.37
O5,1.93,-1.60,0.10
C6,0.86,0.45,0.49
C7,0.32,0.16,1.90
C8,-1.13,-0.33,1.84
C9,0.43,1.41,2.76
H10,-0.33,-0.57,-4.09
H11,-1.40,0.81,-3.86
H12,0.30,0.92,-3.39
H13,-1.14,0.58,-1.37
H14,-1.81,-0.86,-2.08
H15,0.42,-2.01,-1.95
H16,1.96,-2.39,-0.45
H17,1.86,0.86,0.58
H18,0.23,1.20,0.01
H19,0.94,-0.63,2.34
H20,-1.22,-1.22,1.23
H21,-1.77,0.45,1.42
H22,-1.49,-0.56,2.84
H23,-0.16,2.22,2.33
H24,1.46,1.75,2.83
H25,0.07,1.23,3.77